Calculated bond strengths (isolated molecules, 298.15 K, ±2 kJ/mol)

**COC(=O)C(C)Cc1ccccc1**

{"bond": "C-H", "radicals_formed": "COC(=O)C(C)Cc1cc[c]cc1 + [H] (hydrogen atom)", "bond_dissociation_enthalpy_kj_per_mol": 472.2}
{"bond": "C-H", "radicals_formed": "COC(=O)C(C)Cc1c[c]ccc1 + [H] (hydrogen atom)", "bond_dissociation_enthalpy_kj_per_mol": 470.7}
{"bond": "C-H", "radicals_formed": "COC(=O)C(C)Cc1[c]cccc1 + [H] (hydrogen atom)", "bond_dissociation_enthalpy_kj_per_mol": 470.4}
{"bond": "C-C", "radicals_formed": "[CH2]C(C)C(=O)OC + [c]1ccccc1 (phenyl radical)", "bond_dissociation_enthalpy_kj_per_mol": 435.8}
{"bond": "C-H", "radicals_formed": "[CH2]C(Cc1ccccc1)C(=O)OC + [H] (hydrogen atom)", "bond_dissociation_enthalpy_kj_per_mol": 428.5}
{"bond": "C-O", "radicals_formed": "C[O] (methoxy radical) + CC([C]=O)Cc1ccccc1", "bond_dissociation_enthalpy_kj_per_mol": 421.0}
{"bond": "C-H", "radicals_formed": "[CH2]OC(=O)C(C)Cc1ccccc1 + [H] (hydrogen atom)", "bond_dissociation_enthalpy_kj_per_mol": 417.1}
{"bond": "C-C", "radicals_formed": "CO[C]=O + C[CH]Cc1ccccc1", "bond_dissociation_enthalpy_kj_per_mol": 390.3}
{"bond": "C-H", "radicals_formed": "COC(=O)[C](C)Cc1ccccc1 + [H] (hydrogen atom)", "bond_dissociation_enthalpy_kj_per_mol": 380.2}
{"bond": "C-H", "radicals_formed": "COC(=O)C(C)[CH]c1ccccc1 + [H] (hydrogen atom)", "bond_dissociation_enthalpy_kj_per_mol": 373.6}
{"bond": "C-O", "radicals_formed": "[CH3] (methyl radical) + CC(Cc1ccccc1)C([O])=O", "bond_dissociation_enthalpy_kj_per_mol": 368.3}
{"bond": "C-C", "radicals_formed": "COC(=O)[CH]Cc1ccccc1 + [CH3] (methyl radical)", "bond_dissociation_enthalpy_kj_per_mol": 350.9}
{"bond": "C-C", "radicals_formed": "C[CH]C(=O)OC + [CH2]c1ccccc1 (benzyl radical)", "bond_dissociation_enthalpy_kj_per_mol": 297.0}

**COC(=O)CC(C)C(=O)OC**

{"bond": "C-H", "radicals_formed": "[CH2]C(CC(=O)OC)C(=O)OC + [H] (hydrogen atom)", "bond_dissociation_enthalpy_kj_per_mol": 427.3}
{"bond": "C-O", "radicals_formed": "COC(=O)CC(C)[C]=O + C[O] (methoxy radical)", "bond_dissociation_enthalpy_kj_per_mol": 423.2}
{"bond": "C-O", "radicals_formed": "C[O] (methoxy radical) + COC(=O)C(C)C[C]=O", "bond_dissociation_enthalpy_kj_per_mol": 422.9}
{"bond": "C-H", "radicals_formed": "[CH2]OC(=O)CC(C)C(=O)OC + [H] (hydrogen atom)", "bond_dissociation_enthalpy_kj_per_mol": 416.5}
{"bond": "C-H", "radicals_formed": "[CH2]OC(=O)C(C)CC(=O)OC + [H] (hydrogen atom)", "bond_dissociation_enthalpy_kj_per_mol": 416.5}
{"bond": "C-H", "radicals_formed": "COC(=O)[CH]C(C)C(=O)OC + [H] (hydrogen atom)", "bond_dissociation_enthalpy_kj_per_mol": 401.0}
{"bond": "C-C", "radicals_formed": "CO[C]=O + [CH2]C(C)C(=O)OC", "bond_dissociation_enthalpy_kj_per_mol": 398.8}
{"bond": "C-C", "radicals_formed": "C[CH]CC(=O)OC + CO[C]=O", "bond_dissociation_enthalpy_kj_per_mol": 390.2}
{"bond": "C-H", "radicals_formed": "COC(=O)C[C](C)C(=O)OC + [H] (hydrogen atom)", "bond_dissociation_enthalpy_kj_per_mol": 385.8}
{"bond": "C-O", "radicals_formed": "[CH3] (methyl radical) + COC(=O)C(C)CC([O])=O", "bond_dissociation_enthalpy_kj_per_mol": 370.4}
{"bond": "C-O", "radicals_formed": "COC(=O)CC(C)C([O])=O + [CH3] (methyl radical)", "bond_dissociation_enthalpy_kj_per_mol": 370.4}
{"bond": "C-C", "radicals_formed": "COC(=O)[CH]CC(=O)OC + [CH3] (methyl radical)", "bond_dissociation_enthalpy_kj_per_mol": 358.7}
{"bond": "C-C", "radicals_formed": "[CH2]C(=O)OC + C[CH]C(=O)OC", "bond_dissociation_enthalpy_kj_per_mol": 333.2}

**COC(=O)CC(C)C(C)(C)C**

{"bond": "C-H", "radicals_formed": "[CH2]C(CC(=O)OC)C(C)(C)C + [H] (hydrogen atom)", "bond_dissociation_enthalpy_kj_per_mol": 424.3}
{"bond": "C-H", "radicals_formed": "[CH2]C(C)(C)C(C)CC(=O)OC + [H] (hydrogen atom)", "bond_dissociation_enthalpy_kj_per_mol": 423.7}
{"bond": "C-O", "radicals_formed": "C[O] (methoxy radical) + CC(C[C]=O)C(C)(C)C", "bond_dissociation_enthalpy_kj_per_mol": 419.2}
{"bond": "C-H", "radicals_formed": "[CH2]OC(=O)CC(C)C(C)(C)C + [H] (hydrogen atom)", "bond_dissociation_enthalpy_kj_per_mol": 415.4}
{"bond": "C-H", "radicals_formed": "COC(=O)C[C](C)C(C)(C)C + [H] (hydrogen atom)", "bond_dissociation_enthalpy_kj_per_mol": 405.3}
{"bond": "C-C", "radicals_formed": "CO[C]=O + [CH2]C(C)C(C)(C)C", "bond_dissociation_enthalpy_kj_per_mol": 391.1}
{"bond": "C-H", "radicals_formed": "COC(=O)[CH]C(C)C(C)(C)C + [H] (hydrogen atom)", "bond_dissociation_enthalpy_kj_per_mol": 389.0}
{"bond": "C-O", "radicals_formed": "[CH3] (methyl radical) + CC(CC([O])=O)C(C)(C)C", "bond_dissociation_enthalpy_kj_per_mol": 364.7}
{"bond": "C-C", "radicals_formed": "COC(=O)C[CH]C(C)(C)C + [CH3] (methyl radical)", "bond_dissociation_enthalpy_kj_per_mol": 364.6}
{"bond": "C-C", "radicals_formed": "COC(=O)CC(C)[C](C)C + [CH3] (methyl radical)", "bond_dissociation_enthalpy_kj_per_mol": 358.4}
{"bond": "C-C", "radicals_formed": "[CH2]C(=O)OC + C[CH]C(C)(C)C", "bond_dissociation_enthalpy_kj_per_mol": 348.1}
{"bond": "C-C", "radicals_formed": "C[CH]CC(=O)OC + C[C](C)C (tert-butyl radical)", "bond_dissociation_enthalpy_kj_per_mol": 347.3}